# Bond dissociation enthalpies, computed (gas phase, 298.15 K, ±0.5 kcal/mol)

## CC(=O)C1CCN(C2CC2)C1

bond,radicals formed,bond dissociation enthalpy (kcal/mol)
C-C,acetyl radical (C[C]=O) + [CH]1CCN(C2CC2)C1,81.2
C-C,methyl radical ([CH3]) + O=[C]C1CCN(C2CC2)C1,84.3
C-H,CC(=O)[C]1CCN(C2CC2)C1 + hydrogen atom ([H]),87.6
C-N,CC(=O)C1CC[N]C1 + [CH]1CC1,89.3
C-H,CC(=O)C1[CH]N(C2CC2)CC1 + hydrogen atom ([H]),89.7
C-H,CC(=O)C1C[CH]N(C2CC2)C1 + hydrogen atom ([H]),92.0
C-H,[CH2]C(=O)C1CCN(C2CC2)C1 + hydrogen atom ([H]),95.9
C-H,CC(=O)C1[CH]CN(C2CC2)C1 + hydrogen atom ([H]),98.1
C-H,CC(=O)C1CCN([C]2CC2)C1 + hydrogen atom ([H]),99.8
C-H,CC(=O)C1CCN(C2[CH]C2)C1 + hydrogen atom ([H]),109.5

## NCc1ccc2ccc(C(=O)O)nc2c1

bond,radicals formed,bond dissociation enthalpy (kcal/mol)
C-N,amino radical ([NH2]) + [CH2]c1ccc2ccc(C(=O)O)nc2c1,73.1
C-H,N[CH]c1ccc2ccc(C(=O)O)nc2c1 + hydrogen atom ([H]),77.8
C-C,[CH2]N + O=C(O)c1ccc2cc[c]cc2n1,96.5
N-H,[NH]Cc1ccc2ccc(C(=O)O)nc2c1 + hydrogen atom ([H]),100.5
C-C,NCc1ccc2cc[c]nc2c1 + O=[C]O,102.0
O-H,NCc1ccc2ccc(C([O])=O)nc2c1 + hydrogen atom ([H]),112.8
C-O,NCc1ccc2ccc([C]=O)nc2c1 + hydroxyl radical ([OH]),112.9
C-H,NCc1ccc2[c]cc(C(=O)O)nc2c1 + hydrogen atom ([H]),113.0
C-H,NCc1c[c]c2ccc(C(=O)O)nc2c1 + hydrogen atom ([H]),113.1
C-H,NCc1[c]cc2ccc(C(=O)O)nc2c1 + hydrogen atom ([H]),113.5
C-H,NCc1[c]c2nc(C(=O)O)ccc2cc1 + hydrogen atom ([H]),115.0
C-H,NCc1ccc2c[c]c(C(=O)O)nc2c1 + hydrogen atom ([H]),116.0

## ClC=CC1CCC1

bond,radicals formed,bond dissociation enthalpy (kcal/mol)
C-H,ClC=C[C]1CCC1 + hydrogen atom ([H]),84.2
C-Cl,chlorine atom ([Cl]) + [CH]=CC1CCC1,95.5
C-H,ClC=CC1C[CH]C1 + hydrogen atom ([H]),100.6
C-H,ClC=CC1[CH]CC1 + hydrogen atom ([H]),100.8
C-C,[CH]=CCl + [CH]1CCC1,103.6
C-H,ClC=[C]C1CCC1 + hydrogen atom ([H]),108.1
C-H,Cl[C]=CC1CCC1 + hydrogen atom ([H]),108.9

## NCc1cccc(C=CCF)c1

bond,radicals formed,bond dissociation enthalpy (kcal/mol)
C-N,amino radical ([NH2]) + [CH2]c1cccc(C=CCF)c1,75.2
C-H,NCc1cccc(C=C[CH]F)c1 + hydrogen atom ([H]),80.0
C-H,N[CH]c1cccc(C=CCF)c1 + hydrogen atom ([H]),80.2
C-F,[CH2]C=Cc1cccc(CN)c1 + fluorine atom ([F]),92.8
C-C,[CH2]N + FCC=Cc1c[c]ccc1,95.4
N-H,[NH]Cc1cccc(C=CCF)c1 + hydrogen atom ([H]),100.0
C-C,[CH]=Cc1cccc(CN)c1 + [CH2]F,103.3
C-H,NCc1cccc([C]=CCF)c1 + hydrogen atom ([H]),104.2
C-H,NCc1cccc(C=[C]CF)c1 + hydrogen atom ([H]),110.0
C-H,NCc1[c]c(C=CCF)ccc1 + hydrogen atom ([H]),112.1
C-H,NCc1cc[c]c(C=CCF)c1 + hydrogen atom ([H]),112.3
C-H,NCc1c[c]cc(C=CCF)c1 + hydrogen atom ([H]),112.6
C-H,NCc1[c]ccc(C=CCF)c1 + hydrogen atom ([H]),112.9
C-C,NCc1c[c]ccc1 + [CH]=CCF,117.1

## C#CC=Cc1ccccc1

bond,radicals formed,bond dissociation enthalpy (kcal/mol)
C-H,C#C[C]=Cc1ccccc1 + hydrogen atom ([H]),100.9
C-H,C#CC=[C]c1ccccc1 + hydrogen atom ([H]),106.4
C-H,C#CC=Cc1c[c]ccc1 + hydrogen atom ([H]),112.7
C-H,C#CC=Cc1cc[c]cc1 + hydrogen atom ([H]),113.0
C-H,C#CC=Cc1[c]cccc1 + hydrogen atom ([H]),113.1
C-C,[CH]=CC#C + phenyl radical ([c]1ccccc1),119.0
C-H,[C]#CC=Cc1ccccc1 + hydrogen atom ([H]),127.9
C-C,[C]#C + [CH]=Cc1ccccc1,138.6

## CC(=O)N1CCC(C(N)=O)CC1

bond,radicals formed,bond dissociation enthalpy (kcal/mol)
C-C,CC(=O)N1CC[CH]CC1 + N[C]=O,85.8
C-C,methyl radical ([CH3]) + NC(=O)C1CCN([C]=O)CC1,86.1
C-N,acetyl radical (C[C]=O) + NC(=O)C1CC[N]CC1,91.5
C-H,CC(=O)N1CC[C](C(N)=O)CC1 + hydrogen atom ([H]),91.8
C-H,CC(=O)N1[CH]CC(C(N)=O)CC1 + hydrogen atom ([H]),92.0
C-N,CC(=O)N1CCC([C]=O)CC1 + amino radical ([NH2]),98.5
C-H,[CH2]C(=O)N1CCC(C(N)=O)CC1 + hydrogen atom ([H]),99.2
C-H,CC(=O)N1C[CH]C(C(N)=O)CC1 + hydrogen atom ([H]),100.7
N-H,CC(=O)N1CCC(C([NH])=O)CC1 + hydrogen atom ([H]),111.8